Calculated deprotonation enthalpies (isolated molecules, 298.15 K, ±0.4 kcal/mol):

CN=C(CO)CC(=O)O:

ion formed	atom	deprotonation enthalpy (kcal/mol)
CN=C(CO)CC(=O)[O-]	O	329.7
CN=C([CH-]C(=O)O)CO	C	337.6

CN=C(CS(C)=O)OC:

ion formed	atom	deprotonation enthalpy (kcal/mol)
CN=C([CH-]S(C)=O)OC	C	354.2
[CH2-]S(=O)CC(=NC)OC	C	369.5

CN=C(CS)OC:

ion formed	atom	deprotonation enthalpy (kcal/mol)
CN=C(C[S-])OC	S	346.8

CN=C(N)CF:

ion formed	atom	deprotonation enthalpy (kcal/mol)
CN=C([NH-])CF	N	361.7

CN=C(N)CO:

ion formed	atom	deprotonation enthalpy (kcal/mol)
CN=C([NH-])CO	N	356.2
CN=C(N)C[O-]	O	365.9

CN=C(O)CCO:

ion formed	atom	deprotonation enthalpy (kcal/mol)
CN=C([O-])CCO	O	337.0

CN=C(S)CC1CO1:

ion formed	atom	deprotonation enthalpy (kcal/mol)
CN=C([S-])CC1CO1	S	333.2